**Pair of linked rings of single atoms of C and N, C12N12, computed**

Start (Å):
C (2.94, 0.07, 0.01); C (2.44, 1.42, -0.00); C (1.44, 2.51, 0.04); C (0.06, 2.86, 0.05); C (-1.48, 2.63, 0.07); C (-2.59, 1.45, 0.02); C (-2.77, 0.00, -0.13); C (-2.55, -1.37, 0.01); C (-1.46, -2.61, -0.01); C (0.12, -2.86, 0.12); C (1.50, -2.40, 0.01); C (2.45, -1.44, 0.13); N (6.06, -0.05, 0.06); N (5.46, 0.03, 1.46); N (4.45, 0.04, 2.46); N (3.07, 0.13, 2.90); N (1.56, 0.06, 2.59); N (0.57, 0.12, 1.38); N (0.19, 0.04, -0.02); N (0.49, 0.01, -1.54); N (1.56, -0.05, -2.74); N (3.21, -0.04, -2.92); N (4.54, 0.05, -2.47); N (5.44, -0.06, -1.51)

Relaxed: C12, 2 N3 and 3 N2 (nitrogen)
Energy released: 41.0 eV, ±2%

Relaxed positions (Å):
C 2.55 0.40 0.04
C 2.19 1.57 0.09
C 1.11 2.41 0.02
C -0.07 2.71 -0.12
C -1.32 2.20 -0.33
C -2.16 1.32 -0.51
C -2.34 -0.03 -0.65
C -1.98 -1.21 -0.71
C -0.90 -2.05 -0.66
C 0.29 -2.33 -0.54
C 1.54 -1.83 -0.32
C 2.38 -0.95 -0.11
N 6.68 -0.45 0.91
N 5.64 -0.39 1.27
N 4.80 -0.38 4.43
N 3.79 -0.12 3.87
N 2.78 0.12 3.31
N -0.25 -0.28 2.19
N -0.71 0.65 2.57
N 0.39 0.51 -2.82
N -0.21 -0.09 -3.51
N 3.32 -0.35 -3.62
N 4.17 -0.42 -2.82
N 5.03 -0.47 -2.01